## Bond strengths of COc1csc(Cl)n1 (calculated, isolated molecules, 298.15 K, from a machine-learned potential, ±1.9 kJ/mol)

| bond | radicals formed | bond dissociation enthalpy (kJ/mol) |
| --- | --- | --- |
| C-O | [CH3] + [O]c1csc(Cl)n1 | 254.8 |
| C-O | C[O] + Clc1n[c]cs1 | 439.6 |
| C-Cl | COc1cs[c]n1 + [Cl] | 391.6 |
| C-H | [CH2]Oc1csc(Cl)n1 + [H] | 411.8 |
| C-H | COc1[c]sc(Cl)n1 + [H] | 500.3 |